# Reaction energies (computed, gas phase, 298.15 K, from a machine-learned potential, ±0.7 kcal/mol)

reaction: type | ΔH (kcal/mol) | ΔG (kcal/mol)
C=CCOC(=O)Cc1ccco1 + water (O) = allyl alcohol (C=CCO) + 2-carboxymethylfuran (O=C(O)Cc1ccco1): hydrolysis of the C(=O)-O bond | 4.2 | 2.5
C=CCOC(=O)Cc1ccco1 + nitric acid (O[N+](=O)[O-]) = C=CCOC(=O)Cc1cc([N+](=O)[O-])co1 + water (O): nitration of the aromatic ring with nitric acid | -27.2 | -25.5
NC(=O)CS(=O)(=O)NCC=O + water (O) = ammonia (N) + O=CCNS(=O)(=O)CC(=O)O: hydrolysis of the C(=O)-N bond | 3.3 | 3.8
NC(=O)CS(=O)(=O)NCC=O + methane (C) = CCS(=O)(=O)NCC=O + formamide (NC=O): exchange of groups with methane | 7.6 | 4.6
C=C(C)C=C(C)C1CC1 + bromine (BrBr) = CC(=CC(C)(Br)CBr)C1CC1: addition of bromine to the C=C bond | -26.4 | -14.3
C=C(C)C=C(C)C1CC1 + water (O) = C=C(C)C(O)C(C)C1CC1: addition of water to the C=C bond | -7.2 | 4.1
COCc1ccc2c(n1)NCCCC2NCC(=NO)NN + chlorine (ClCl) = COCc1nc2c(cc1Cl)C(NCC(=NO)NN)CCCN2 + hydrogen chloride (Cl): chlorination of the aromatic ring | -27.9 | -27.9
COCc1ccc2c(n1)NCCCC2NCC(=NO)NN + chlorine (ClCl) = NNC(CNC1CCCNc2nc(COCCl)ccc21)=NO + hydrogen chloride (Cl): chlorination of a saturated carbon | -31.6 | -31.1
CC#CC1CCC(=O)N1 + methane (C) = C#CC1CCC(=O)N1 + ethane (CC): exchange of groups with methane | 7.4 | 7.6
CC#CC1CCC(=O)N1 + chlorine (ClCl) = O=C1CCC(C#CCCl)N1 + hydrogen chloride (Cl): chlorination of a saturated carbon | -23.6 | -22.7
COc1cc(OC(C)=O)ccn1 + chlorine (ClCl) = COc1cc(OC(=O)CCl)ccn1 + hydrogen chloride (Cl): chlorination of a saturated carbon | -22.4 | -21.5
COc1cc(OC(C)=O)ccn1 + chlorine (ClCl) = CC(=O)Oc1ccnc(OCCl)c1 + hydrogen chloride (Cl): chlorination of a saturated carbon | -29.4 | -28.6
C#Cc1cc(C2CC2)ccn1 + chlorine (ClCl) = C#Cc1cc(C2CC2)cc(Cl)n1 + hydrogen chloride (Cl): chlorination of the aromatic ring | -30.7 | -30.1
C#Cc1cc(C2CC2)ccn1 + hydrogen ([H][H]) = C#Cc1cc(CCC)ccn1: opening of the three-membered ring with hydrogen | -35.4 | -27.9